Computed geometry (isolated molecules, Å, at the energy minimum)

CN[C@H](/C(=N/O)C(=O)OC)S(=O)(=O)c1cnc(NO)nn1, C8H12N6O6S

33
CN[C@H](/C(=N/O)C(=O)OC)S(=O)(=O)c1cnc(NO)nn1 C8H12N6O6S
H 1.47 -1.58 0.86
C -1.75 -0.09 -0.98
C 1.83 0.23 0.03
H -1.46 4.61 0.53
O 0.47 1.54 -1.85
N 2.25 -1.03 0.52
H 4.00 -1.16 -0.59
N -2.82 -0.79 -0.67
N -0.37 -2.04 -1.05
C 0.89 2.46 0.84
H -4.45 -2.50 0.14
H 0.10 4.89 1.35
O 1.90 3.11 0.77
H 2.74 -2.26 -1.17
H 0.07 4.60 -0.40
C 0.92 0.97 0.97
O -0.35 2.95 0.78
N -3.69 -2.90 -0.38
H -2.50 -4.33 -0.19
C 3.19 -1.81 -0.28
C -0.40 4.37 0.55
O 1.71 -0.50 -2.55
S 0.93 0.21 -1.59
O -3.45 -4.22 -0.00
H 3.60 -2.59 0.35
N -1.44 -2.76 -0.73
O -0.52 1.01 2.67
C -0.52 -0.73 -1.20
H -0.85 0.34 3.28
C -2.61 -2.12 -0.59
H 2.69 0.86 -0.21
H -1.83 0.99 -1.04
N 0.28 0.26 1.82

Rotational constants (GHz): 0.418, 0.220, 0.188

CN[C@H](C(=O)O)[P@](C)[C@@H](Cl)Cc1cnncc1Cl, C10H14Cl2N3O2P

32
CN[C@H](C(=O)O)[P@](C)[C@@H](Cl)Cc1cnncc1Cl C10H14Cl2N3O2P
H 3.05 0.47 -1.23
H 3.14 0.54 0.54
H 0.53 -3.14 -0.46
H -2.81 0.07 -1.95
H 0.59 3.52 -2.15
P -0.87 -1.58 0.85
H 0.25 0.57 1.03
H -2.34 1.75 1.20
C -0.74 1.88 -1.72
C -2.35 0.06 -0.96
N 1.45 -0.49 -0.29
H 0.73 -3.34 1.29
O 0.83 -0.29 3.26
H -0.64 -1.14 -1.57
O 2.40 -1.47 2.19
H 1.92 -1.39 -0.33
H 1.35 -0.59 4.02
Cl -0.49 1.13 -3.25
C -1.48 -1.19 -0.87
H -3.15 -0.00 -0.22
H -0.72 -3.97 0.49
C -1.69 2.09 0.41
C -0.08 3.07 -1.43
Cl -2.50 -2.58 -1.37
C 2.46 0.56 -0.32
C 1.41 -0.79 2.16
C 0.64 -0.44 0.90
C 0.01 -3.16 0.50
N -0.22 3.72 -0.27
H 1.97 1.53 -0.34
N -1.04 3.22 0.65
C -1.59 1.34 -0.77

Rotational constants (GHz): 0.361, 0.294, 0.214